# Computed bond strengths of C#CCCBr (isolated molecules, 298.15 K, ±1.7 kJ/mol)

bond,radicals formed,bond dissociation enthalpy (kJ/mol)
C-C,[C]#C + [CH2]CBr,512
C-C,C#C[CH2] + [CH2]Br,328
C-Br,C#CC[CH2] + [Br] (bromine atom),298
C-H,[C]#CCCBr + [H] (hydrogen atom),559
C-H,C#C[CH]CBr + [H] (hydrogen atom),370
C-H,C#CC[CH]Br + [H] (hydrogen atom),418